Computed conformers (gas phase, atoms numbered as in the SMILES, hydrogens last, ±0.1 kcal/mol)

CC(=O)c1cnc2cccc(Cc3ccnnc3)c2c1

conformer  shape                                                          energy above the lowest (kcal/mol)
1          C1-C2-C4-C5 -175°; C10-C11-C12-C13 113°; C11-C12-C13-C14 -35°  0.00
2          C1-C2-C4-C5 -3°; C10-C11-C12-C13 109°; C11-C12-C13-C14 128°    0.34
3          C1-C2-C4-C5 -174°; C10-C11-C12-C13 113°; C11-C12-C13-C14 146°  0.78
4          C1-C2-C4-C5 0°; C10-C11-C12-C13 -4°; C11-C12-C13-C14 -88°      1.20

CC(=O)c1cnc2nccnc2n1

conformer  shape             energy above the lowest (kcal/mol)
1          C1-C2-C4-C5 180°  0.00
2          C1-C2-C4-C5 1°    6.30

CC(=O)c1cncc(C(=O)c2ccncn2)c1

conformer  shape                                                       energy above the lowest (kcal/mol)
1          C1-C2-C4-C5 -3°; C7-C8-C9-O10 -25°; C8-C9-C11-C12 162°      0.00
2          C1-C2-C4-C5 -179°; C7-C8-C9-O10 -157°; C8-C9-C11-C12 -156°  0.19
3          C1-C2-C4-C5 1°; C7-C8-C9-O10 152°; C8-C9-C11-C12 163°       0.37
4          C1-C2-C4-C5 178°; C7-C8-C9-O10 -23°; C8-C9-C11-C12 165°     0.39

CC(=O)c1cncc(Cl)c1C(=O)OCS(=O)(=O)c1ccccc1

conformer  shape                                                                                                        energy above the lowest (kcal/mol)
1          C1-C2-C4-C5 -1°; C8-C10-C11-O12 -82°; C10-C11-O13-C14 167°; C11-O13-C14-S15 -161°; O13-C14-S15-O16 171°      0.00
2          C1-C2-C4-C5 -9°; C8-C10-C11-O12 -75°; C10-C11-O13-C14 -179°; C11-O13-C14-S15 145°; O13-C14-S15-O16 -172°     0.73
3          C1-C2-C4-C5 29°; C8-C10-C11-O12 65°; C10-C11-O13-C14 -163°; C11-O13-C14-S15 160°; O13-C14-S15-O16 -58°       3.58
4          C1-C2-C4-C5 152°; C8-C10-C11-O12 105°; C10-C11-O13-C14 164°; C11-O13-C14-S15 116°; O13-C14-S15-O16 179°      4.06
5          C1-C2-C4-C5 -149°; C8-C10-C11-O12 -108°; C10-C11-O13-C14 -171°; C11-O13-C14-S15 -108°; O13-C14-S15-O16 -73°  4.57

CC(=O)c1cncc(Cl)c1OC(F)(F)F

conformer  shape                                                        energy above the lowest (kcal/mol)
1          C1-C2-C4-C5 144°; C8-C10-O11-C12 95°; C10-O11-C12-F13 62°    0.00
2          C1-C2-C4-C5 -47°; C8-C10-O11-C12 99°; C10-O11-C12-F13 -179°  1.37

CC(=O)c1cncc(F)n1

conformer  shape             energy above the lowest (kcal/mol)
1          C1-C2-C4-C5 180°  0.00
2          C1-C2-C4-C5 0°    4.51